Conformers (computed, gas phase, atoms numbered as in the SMILES, hydrogens last, machine-learned potential, ±0.1 kcal/mol)

O=C(Nc1nsnc1B(O)O)[C@H]1CCCC[C@H]1/N=N\[C@@H]1CCN1:

{"conformer": "1", "shape": "O1-C2-N3-C4 -8°; C2-N3-C4-N5 10°; N7-C8-B9-O10 0°; C8-B9-O10-H25 0°; C8-B9-O11-H26 -179°; C2 on C12 equatorial; N18 on C17 axial; hydrogen bond N3-H···O11 2.09 Å", "delta_e_kcal_per_mol": 0.00}
{"conformer": "2", "shape": "O1-C2-N3-C4 -5°; C2-N3-C4-N5 -5°; N7-C8-B9-O10 -179°; C8-B9-O10-H25 179°; C8-B9-O11-H26 0°; C2 on C12 equatorial; N18 on C17 axial; hydrogen bond N3-H···O10 2.09 Å", "delta_e_kcal_per_mol": 1.90}

C#C/C=C(/OC)Sc1[nH]nnc1O:

{"conformer": "1", "shape": "C3-C4-O5-C6 6°; C3-C4-S7-C8 -157°; C4-S7-C8-N9 -89°; N11-C12-O13-H20 -1°", "delta_e_kcal_per_mol": 0.00}
{"conformer": "2", "shape": "C3-C4-O5-C6 137°; C3-C4-S7-C8 -81°; C4-S7-C8-N9 78°; N11-C12-O13-H20 3°", "delta_e_kcal_per_mol": 0.50}
{"conformer": "3", "shape": "C3-C4-O5-C6 4°; C3-C4-S7-C8 -101°; C4-S7-C8-N9 -102°; N11-C12-O13-H20 174°", "delta_e_kcal_per_mol": 0.56}
{"conformer": "4", "shape": "C3-C4-O5-C6 10°; C3-C4-S7-C8 -134°; C4-S7-C8-N9 110°; N11-C12-O13-H20 -160°", "delta_e_kcal_per_mol": 0.87}

C#C/C=C(\OC)Sc1[nH]nnc1O:

{"conformer": "1", "shape": "C3-C4-O5-C6 29°; C3-C4-S7-C8 -139°; C4-S7-C8-N9 -82°; N11-C12-O13-H20 -1°", "delta_e_kcal_per_mol": 0.00}
{"conformer": "2", "shape": "C3-C4-O5-C6 -130°; C3-C4-S7-C8 -130°; C4-S7-C8-N9 75°; N11-C12-O13-H20 1°", "delta_e_kcal_per_mol": 0.41}
{"conformer": "3", "shape": "C3-C4-O5-C6 -104°; C3-C4-S7-C8 -123°; C4-S7-C8-N9 -39°; N11-C12-O13-H20 1°", "delta_e_kcal_per_mol": 2.08}
{"conformer": "4", "shape": "C3-C4-O5-C6 -115°; C3-C4-S7-C8 -126°; C4-S7-C8-N9 -25°; N11-C12-O13-H20 1°", "delta_e_kcal_per_mol": 2.14}

O=C(Cc1ccccc1)Nc1ccccc1:

{"conformer": "1", "shape": "O1-C2-C3-C4 178°; C2-C3-C4-C5 -91°; O1-C2-N10-C11 0°; C2-N10-C11-C12 3°", "delta_e_kcal_per_mol": 0.00}
{"conformer": "2", "shape": "O1-C2-C3-C4 -172°; C2-C3-C4-C5 89°; O1-C2-N10-C11 -2°; C2-N10-C11-C12 5°", "delta_e_kcal_per_mol": 0.05}
{"conformer": "3", "shape": "O1-C2-C3-C4 -102°; C2-C3-C4-C5 55°; O1-C2-N10-C11 2°; C2-N10-C11-C12 177°", "delta_e_kcal_per_mol": 1.47}